Enthalpies of isomers, calculated (gas phase, 298.15 K, ±0.19 kcal/mol)

**C8H15NO**

isomer: enthalpy above the lowest of these (kcal/mol)
C=C(CC)CO/C=C/CN: 0.0
C=C(CC)CO/C=C\CN: 0.9

**C5H11NOS**

CSC[C@@H](N)[C@H]1CO1: 0.0
CSC[C@@H](N)[C@@H]1CO1: 0.7